## Calculated conformers of O=C1OC[C@H](Cl)[C@H]1C1CCC1 (gas phase, atoms numbered as in the SMILES, hydrogens last, ±0.4 kJ/mol)

conformer: shape; relative energy (kJ/mol)
1: C5-C7-C8-C9 70°; 0.00
2: C5-C7-C8-C9 -71°; 0.67
3: C5-C7-C8-C9 175°; 1.40
4: C5-C7-C8-C9 -73°; 1.94
5: C5-C7-C8-C9 59°; 2.07